Tautomeric equilibria, calculated (gas phase, 298.15 K, from a machine-learned potential, ±0.5 kcal/mol)

tautomer A          tautomer B             ΔH (A to B) (kcal/mol)  ΔG (A to B) (kcal/mol)  B at equilibrium (%)
CC(C)(C)CNC(=O)NCN  CC(C)(C)CN=C(O)NCN     16.5                    17.2                    <1
CC(C)(C)CNC(=O)NCN  CC(C)(C)CNC(O)=NCN     13.6                    14.0                    <1
CC(=O)c1nccc(N)n1   CC(=O)c1nc(=N)cc[nH]1  11.1                    11.0                    <1
CC(=O)c1nccc(N)n1   C=C(O)c1nc(=N)cc[nH]1  20.9                    21.5                    <1
CC(=O)c1nccc(N)n1   C=C(O)c1nccc(N)n1      3.7                     4.6                     <1
CC(=O)c1nccc(N)n1   C=C(O)c1nccc(=N)[nH]1  16.6                    17.4                    <1